Bond dissociation enthalpies of CSN1CCNCC1, computed (isolated molecules, 298.15 K, ±0.02 eV)

bond: radicals formed, bond dissociation enthalpy (eV)
N-H: CSN1CC[N]CC1 + [H], 4.148
C-H: [CH2]SN1CCNCC1 + [H], 4.081
C-H: CSN1[CH]CNCC1 + [H], 4.062
C-H: CSN1C[CH]NCC1 + [H], 4.045
N-S: C[S] + C1CNCC[N]1, 2.672
C-S: [CH3] + [S]N1CCNCC1, 2.511